Vibrations (computed, isolated molecules, harmonic)

**NC[C@@H](Oc1cncs1)S[C@H]1CS[C@H]1CCO, C10H16N2O2S3**

Harmonic vibrations (cm^-1): 9, 24, 35, 52, 58, 80, 89, 119, 138, 160, 169, 204, 243, 253, 274, 310, 336, 342, 370, 373, 454, 462, 470, 484, 570, 604, 615, 627, 646, 662, 690, 717, 751, 778, 795, 845, 854, 871, 877, 906, 940, 970, 977, 1019, 1024, 1054, 1080, 1096, 1115, 1120, 1134, 1149, 1169, 1177, 1203, 1220, 1227, 1255, 1259, 1279, 1289, 1297, 1320, 1336, 1340, 1346, 1382, 1395, 1433, 1449, 1464, 1472, 1492, 1516, 1521, 1575, 1650, 2991, 2991, 3026, 3051, 3072, 3076, 3088, 3090, 3100, 3102, 3144, 3229, 3232, 3510, 3604, 3760
Zero-point energy: 164.6 kcal/mol
Entropy at 298.15 K (vibrations below 60 cm^-1 counted as 60): 585.7 J/(mol K)
Rotational constants (GHz): 0.451, 0.241, 0.181

**CS(=O)(=O)[C@@](O)(c1ccccc1)c1ccccc1C=O, C15H14O4S**

Harmonic vibrations (cm^-1): 28, 54, 64, 75, 88, 131, 150, 173, 186, 221, 228, 245, 265, 280, 284, 290, 326, 364, 413, 419, 426, 471, 474, 510, 523, 555, 575, 626, 641, 664, 678, 716, 733, 757, 769, 777, 781, 839, 874, 878, 906, 932, 965, 973, 978, 985, 1007, 1012, 1016, 1018, 1019, 1055, 1075, 1099, 1123, 1138, 1173, 1176, 1187, 1209, 1211, 1220, 1229, 1308, 1320, 1322, 1342, 1350, 1367, 1440, 1452, 1467, 1472, 1480, 1506, 1522, 1534, 1617, 1628, 1644, 1650, 1744, 2991, 3066, 3173, 3175, 3183, 3187, 3193, 3194, 3205, 3212, 3221, 3229, 3233, 3396
Zero-point energy: 164.5 kcal/mol
Entropy at 298.15 K (vibrations below 60 cm^-1 counted as 60): 559.3 J/(mol K)
Rotational constants (GHz): 0.480, 0.294, 0.242

**CCOc1[nH]cc(CN)c1/C=C\CCc1cnnc2ccccc12, C19H22N4O**

Harmonic vibrations (cm^-1): 32, 37, 50, 60, 76, 84, 86, 95, 130, 141, 147, 175, 187, 194, 230, 237, 269, 278, 306, 321, 339, 351, 368, 420, 432, 442, 475, 476, 483, 489, 515, 532, 561, 576, 615, 639, 666, 676, 698, 707, 723, 742, 772, 775, 788, 807, 818, 829, 851, 882, 896, 901, 906, 915, 919, 964, 980, 995, 1003, 1008, 1018, 1029, 1037, 1063, 1080, 1097, 1109, 1120, 1130, 1157, 1168, 1189, 1193, 1198, 1208, 1224, 1232, 1251, 1281, 1285, 1299, 1309, 1316, 1329, 1354, 1358, 1372, 1392, 1398, 1416, 1417, 1426, 1447, 1448, 1478, 1490, 1492, 1495, 1497, 1502, 1509, 1520, 1544, 1571, 1577, 1624, 1638, 1663, 1664, 1692, 3025, 3037, 3037, 3045, 3050, 3074, 3085, 3108, 3124, 3126, 3135, 3140, 3154, 3182, 3187, 3193, 3205, 3209, 3266, 3487, 3576, 3677
Zero-point energy: 240.9 kcal/mol
Entropy at 298.15 K (vibrations below 60 cm^-1 counted as 60): 640.2 J/(mol K)
Rotational constants (GHz): 0.316, 0.257, 0.233

**C#C/C(=N/OC(C)C)c1noc(C#N)n1, C9H8N4O2**

Harmonic vibrations (cm^-1): 21, 40, 74, 75, 102, 114, 153, 188, 210, 232, 253, 272, 280, 346, 409, 440, 447, 454, 473, 536, 566, 585, 602, 645, 680, 716, 718, 775, 858, 921, 939, 946, 961, 991, 1041, 1081, 1151, 1177, 1208, 1232, 1287, 1344, 1366, 1380, 1415, 1425, 1489, 1495, 1501, 1513, 1519, 1578, 1614, 2177, 2308, 3044, 3051, 3066, 3124, 3134, 3138, 3140, 3462
Zero-point energy: 102.2 kcal/mol
Entropy at 298.15 K (vibrations below 60 cm^-1 counted as 60): 509.0 J/(mol K)
Rotational constants (GHz): 1.033, 0.338, 0.263

**CC(=O)NS(=O)(=O)[C@@H]1CCCN[C@@H]1[C@@H](S)N(C)c1ccns1, C12H20N4O3S3**

Harmonic vibrations (cm^-1): 34, 42, 45, 55, 61, 77, 96, 118, 119, 130, 141, 148, 175, 182, 211, 238, 246, 251, 280, 288, 301, 324, 333, 341, 354, 385, 398, 422, 464, 481, 505, 523, 533, 554, 582, 594, 604, 629, 659, 675, 702, 742, 761, 773, 826, 831, 852, 855, 865, 871, 900, 926, 931, 955, 964, 978, 1004, 1007, 1057, 1063, 1073, 1085, 1092, 1118, 1142, 1148, 1158, 1171, 1188, 1218, 1238, 1241, 1245, 1259, 1272, 1277, 1305, 1325, 1346, 1363, 1373, 1374, 1382, 1395, 1397, 1403, 1412, 1445, 1448, 1466, 1481, 1489, 1491, 1493, 1494, 1504, 1515, 1521, 1568, 1781, 2652, 3000, 3021, 3028, 3036, 3042, 3055, 3070, 3080, 3090, 3100, 3101, 3124, 3130, 3131, 3171, 3199, 3224, 3503, 3618
Zero-point energy: 209.5 kcal/mol
Entropy at 298.15 K (vibrations below 60 cm^-1 counted as 60): 658.5 J/(mol K)
Rotational constants (GHz): 0.299, 0.218, 0.178

**CC(=O)NS(=O)(=O)[C@@H]1CCCN[C@@H]1[C@H](S)N(C)c1ccns1, C12H20N4O3S3**

Harmonic vibrations (cm^-1): 15, 28, 35, 38, 62, 66, 81, 112, 124, 143, 157, 160, 178, 188, 207, 214, 240, 244, 275, 296, 297, 316, 353, 364, 379, 422, 445, 452, 469, 501, 514, 539, 543, 558, 575, 580, 611, 629, 682, 720, 740, 752, 770, 783, 791, 810, 836, 851, 870, 883, 912, 925, 940, 953, 961, 981, 1003, 1032, 1066, 1073, 1084, 1096, 1122, 1123, 1144, 1157, 1167, 1174, 1196, 1205, 1238, 1263, 1275, 1282, 1302, 1309, 1316, 1322, 1343, 1363, 1368, 1379, 1382, 1393, 1407, 1415, 1425, 1452, 1456, 1469, 1476, 1484, 1490, 1490, 1500, 1503, 1512, 1522, 1569, 1777, 2688, 2920, 2955, 3012, 3033, 3060, 3065, 3069, 3094, 3102, 3112, 3120, 3131, 3136, 3163, 3180, 3200, 3234, 3244, 3526
Zero-point energy: 209.8 kcal/mol
Entropy at 298.15 K (vibrations below 60 cm^-1 counted as 60): 657.7 J/(mol K)
Rotational constants (GHz): 0.347, 0.155, 0.140